Calculated bond lengths and angles (gas phase, atoms numbered as in the SMILES, hydrogens last)

**CN(c1ccccc1)[C@@]12NCC[C@@H]1N[C@H]1CCCC[C@@H]12**

bond     length (Å)
C1-N2    1.458
N2-C3    1.427
C3:C4    1.398
C4:C5    1.390
C5:C6    1.391
C6:C7    1.390
C7:C8    1.391
N2-C9    1.493
C9-N10   1.448
N10-C11  1.457
C11-C12  1.521
C12-C13  1.540
C13-N14  1.468
N14-C15  1.462
C15-C16  1.513
C16-C17  1.531
C17-C18  1.530
C18-C19  1.532
C19-C20  1.518
C8:C3    1.398
C13-C9   1.565
C20-C15  1.521
C20-C9   1.538

angle      value (degrees)
C1-N2-C3   113.0
C1-N2-C9   114.1
C3-N2-C9   115.1
N2-C3-C4   118.7
N2-C3-C8   123.0
C4-C3-C8   118.3
C3-C4-C5   120.9
C4-C5-C6   120.3
C5-C6-C7   119.3
C6-C7-C8   120.5
C7-C8-C3   120.7
N2-C9-N10  112.8
N2-C9-C13  109.7
N2-C9-C20  115.7

**CN(c1ccccc1)[C@@]12NCC[C@H]1N[C@@H]1CCCC[C@H]12**

bond     length (Å)
C1-N2    1.452
N2-C3    1.387
C3:C4    1.410
C4:C5    1.388
C5:C6    1.390
C6:C7    1.388
C7:C8    1.390
N2-C9    1.485
C9-N10   1.455
N10-C11  1.492
C11-C12  1.556
C12-C13  1.518
C13-N14  1.460
N14-C15  1.488
C15-C16  1.523
C16-C17  1.541
C17-C18  1.528
C18-C19  1.546
C19-C20  1.526
C8:C3    1.408
C13-C9   1.535
C20-C15  1.546
C20-C9   1.541

angle      value (degrees)
C1-N2-C3   116.8
C1-N2-C9   122.9
C3-N2-C9   119.2
N2-C3-C4   122.4
N2-C3-C8   120.8
C4-C3-C8   116.8
C3-C4-C5   121.3
C4-C5-C6   121.2
C5-C6-C7   118.2
C6-C7-C8   121.3
C7-C8-C3   121.2
N2-C9-N10  112.3
N2-C9-C13  115.0
N2-C9-C20  111.1

**CN(c1ccccc1)[C@@H]1[C@@H](N)NC[C@@H]([N+](=O)[O-])CC[C@H]1NCCO**

bond     length (Å)
C1-N2    1.450
N2-C3    1.402
C3:C4    1.405
C4:C5    1.386
C5:C6    1.392
C6:C7    1.387
C7:C8    1.393
N2-C9    1.466
C9-C10   1.541
C10-N11  1.454
C10-N12  1.457
N12-C13  1.448
C13-C14  1.521
C14-N15  1.504
N15=O16  1.222
N15-O17  1.222
C14-C18  1.523
C18-C19  1.533
C19-C20  1.544
C20-N21  1.462
N21-C22  1.454
C22-C23  1.516
C23-O24  1.411
C8:C3    1.401
C20-C9   1.549

angle       value (degrees)
C1-N2-C3    116.5
C1-N2-C9    114.8
C3-N2-C9    118.3
N2-C3-C4    120.5
N2-C3-C8    121.6
C4-C3-C8    117.8
C3-C4-C5    120.8
C4-C5-C6    121.0
C5-C6-C7    118.6
C6-C7-C8    121.0
C7-C8-C3    120.8
N2-C9-C10   108.6
N2-C9-C20   111.9
C10-C9-C20  116.8

**CN(c1ccccc1)[C@@H]1[C@@H](N)NC[C@H]([N+](=O)[O-])CC[C@H]1NCCO**

bond     length (Å)
C1-N2    1.453
N2-C3    1.402
C3:C4    1.400
C4:C5    1.392
C5:C6    1.389
C6:C7    1.392
C7:C8    1.387
N2-C9    1.474
C9-C10   1.544
C10-N11  1.450
C10-N12  1.461
N12-C13  1.446
C13-C14  1.530
C14-N15  1.500
N15=O16  1.223
N15-O17  1.223
C14-C18  1.521
C18-C19  1.543
C19-C20  1.537
C20-N21  1.463
N21-C22  1.451
C22-C23  1.512
C23-O24  1.424
C8:C3    1.404
C20-C9   1.539

angle       value (degrees)
C1-N2-C3    116.4
C1-N2-C9    113.6
C3-N2-C9    119.0
N2-C3-C4    122.0
N2-C3-C8    120.1
C4-C3-C8    117.8
C3-C4-C5    120.7
C4-C5-C6    120.9
C5-C6-C7    118.8
C6-C7-C8    120.6
C7-C8-C3    121.1
N2-C9-C10   112.7
N2-C9-C20   111.8
C10-C9-C20  114.2

**CN(c1ccccc1)[C@@H]1[C@@H](NCCO)CC[C@@H]([N+](=O)[O-])CN[C@@H]1N**

bond     length (Å)
C1-N2    1.452
N2-C3    1.401
C3:C4    1.405
C4:C5    1.386
C5:C6    1.393
C6:C7    1.387
C7:C8    1.393
N2-C9    1.465
C9-C10   1.542
C10-N11  1.465
N11-C12  1.464
C12-C13  1.517
C13-O14  1.413
C10-C15  1.538
C15-C16  1.527
C16-C17  1.529
C17-N18  1.502
N18=O19  1.223
N18-O20  1.221
C17-C21  1.530
C21-N22  1.461
N22-C23  1.470
C23-N24  1.451
C8:C3    1.401
C23-C9   1.551

angle       value (degrees)
C1-N2-C3    117.3
C1-N2-C9    116.8
C3-N2-C9    118.8
N2-C3-C4    120.6
N2-C3-C8    121.5
C4-C3-C8    117.8
C3-C4-C5    120.9
C4-C5-C6    120.8
C5-C6-C7    118.7
C6-C7-C8    121.0
C7-C8-C3    120.7
N2-C9-C10   111.2
N2-C9-C23   111.3
C10-C9-C23  114.5

**CN(c1ccccc1)[C@@H]1[C@@H](NCCO)CC[C@H]([N+](=O)[O-])CN[C@@H]1N**

bond     length (Å)
C1-N2    1.452
N2-C3    1.400
C3:C4    1.405
C4:C5    1.392
C5:C6    1.386
C6:C7    1.391
C7:C8    1.387
N2-C9    1.469
C9-C10   1.534
C10-N11  1.463
N11-C12  1.460
C12-C13  1.518
C13-O14  1.410
C10-C15  1.546
C15-C16  1.539
C16-C17  1.526
C17-N18  1.505
N18=O19  1.222
N18-O20  1.221
C17-C21  1.530
C21-N22  1.453
N22-C23  1.465
C23-N24  1.453
C8:C3    1.404
C23-C9   1.555

angle       value (degrees)
C1-N2-C3    116.1
C1-N2-C9    113.7
C3-N2-C9    122.0
N2-C3-C4    121.1
N2-C3-C8    121.3
C4-C3-C8    117.5
C3-C4-C5    120.9
C4-C5-C6    121.0
C5-C6-C7    118.5
C6-C7-C8    121.1
C7-C8-C3    120.9
N2-C9-C10   115.4
N2-C9-C23   113.2
C10-C9-C23  113.3